Electron affinities of radicals (calculated, isolated molecules, 298.15 K, machine-learned potential, ±2 kJ/mol)

| radical | anion | electron affinity (kJ/mol) |
| --- | --- | --- |
| [NH]CCNc1cccc(Cc2ccccc2)c1 | [NH-]CCNc1cccc(Cc2ccccc2)c1 | 138 |
| C=CC1CCCC(NC(C)=O)[N]1 | C=CC1CCCC(NC(C)=O)[N-]1 | 146 |
| [CH2]C(=O)NC1CCCC(C=C)N1 | C=CC1CCCC(NC([CH2-])=O)N1 | 169 |
| NCC[N]c1cccc(Cc2ccccc2)c1 | NCC[N-]c1cccc(Cc2ccccc2)c1 | 186 |
| CSCN(C)C(=O)[CH]Cl | CSCN(C)C(=O)[CH-]Cl | 199 |
| O=C[CH]OC(=O)CO[N+](=O)[O-] | O=C[CH-]OC(=O)CO[N+](=O)[O-] | 226 |
| [O]Cc1cc(F)nc(S)n1 | [O-]Cc1cc(F)nc(S)n1 | 263 |
| C=CC1CCCC([N]C(C)=O)N1 | C=CC1CCCC([N-]C(C)=O)N1 | 279 |
| OCc1cc(F)nc([S])n1 | OCc1cc(F)nc([S-])n1 | 319 |
| CC(=C=O)B([O])O | CC(=C=O)B([O-])O | 333 |